**Fish of single atoms of C and N, C8N6, computed**

Start (Å):
C (4.36, 0.07, -0.05); C (2.93, 0.63, 0.20); C (1.54, 1.40, -0.15); N (-0.98, 1.25, -0.02); N (-2.04, 0.46, 0.02); N (-3.20, -0.82, 0.04); N (-4.29, -1.45, 0.10); N (-4.25, -0.09, 0.02); N (-4.24, 1.58, -0.00); C (-3.26, 0.78, 0.08); C (-0.86, -1.20, 0.02); C (0.16, -2.01, -0.01); C (1.60, -1.41, 0.00); C (2.91, -0.64, -0.02)

Relaxed: C7, CN2 and 2 N2
Energy released: 24.5 eV, ±2%

Relaxed positions (Å):
C (4.04, -0.25, -0.08); C (3.00, 0.72, 0.03); C (2.31, 1.85, 0.11); N (-0.70, 0.69, -0.20); N (-1.65, 1.26, -0.18); N (-3.17, -1.81, 0.01); N (-4.02, -2.48, 0.18); N (-5.16, 1.05, -0.19); N (-4.57, 3.41, 0.16); C (-4.86, 2.23, -0.01); C (-0.15, -3.33, 0.18); C (0.81, -2.46, 0.12); C (1.76, -1.60, 0.07); C (2.73, -0.74, 0.01)

**Stick-man of single atoms of Al and O, Al10O9**

Start (Å):
Al (0.96, 1.54, 0.05); Al (-0.91, 1.57, 0.01); Al (-1.69, -0.08, 0.03); Al (-0.77, -1.59, -0.03); Al (0.90, -1.52, 0.06); O (-0.04, -3.51, 0.07); O (0.04, -5.30, 0.04); O (0.10, -7.03, -0.02); Al (-4.13, -0.67, 0.05); Al (-2.54, -1.56, -0.00); Al (-1.08, -2.76, -0.09); Al (2.29, -2.95, 0.07); Al (4.08, -2.47, 0.09); O (-2.85, -11.62, -0.05); O (-2.13, -10.36, -0.03); O (-1.24, -9.03, 0.07); O (1.27, -9.13, 0.04); O (2.06, -10.28, 0.05); O (2.89, -11.63, 0.05)

Relaxed: Al10O, 3 O2 and 2 O
Energy released: 1821 kcal/mol, ±2%

Heated to 2200 K, 1.5 ps at each temperature: Al10O2, 3 O2 (oxygen) and O

**Table of single atoms of C and H, C11H10**

Start (Å):
C -1.24 -1.57 -0.07
H -0.12 -1.56 -0.02
C 1.10 -1.48 0.11
H 2.11 -1.63 0.02
C 2.36 -0.63 -0.02
H 2.30 0.54 -0.07
C 2.26 1.60 0.05
H 1.21 1.48 -0.04
C 0.05 1.52 0.12
H -0.95 1.55 -0.01
C -2.08 1.46 -0.05
H -2.40 0.73 0.01
C -2.37 -0.41 -0.03
H -2.34 -1.56 -1.11
C -2.33 -1.54 -2.33
H -2.35 1.52 -1.20
C -2.27 1.53 -2.42
H 2.26 -1.58 -1.08
C 2.33 -1.53 -2.31
H 2.34 1.48 -1.17
C 2.29 1.51 -2.31

Relaxed: C8H6 and C3H4
Energy released: 1417 kcal/mol, ±2%